Calculated bond strengths (gas phase, 298.15 K, ±0.5 kcal/mol)

COC1CCC=C1N(C)C:

{"bond": "C-O", "radicals_formed": "[CH3] (methyl radical) + CN(C)C1=CCCC1[O]", "bond_dissociation_enthalpy_kcal_per_mol": 83.6}
{"bond": "C-O", "radicals_formed": "C[O] (methoxy radical) + CN(C)C1=CCC[CH]1", "bond_dissociation_enthalpy_kcal_per_mol": 73.5}
{"bond": "C-N", "radicals_formed": "COC1[C]=CCC1 + C[N]C", "bond_dissociation_enthalpy_kcal_per_mol": 98.9}
{"bond": "C-N", "radicals_formed": "C[N]C1=CCCC1OC + [CH3] (methyl radical)", "bond_dissociation_enthalpy_kcal_per_mol": 69.3}
{"bond": "C-H", "radicals_formed": "[CH2]OC1CCC=C1N(C)C + [H] (hydrogen atom)", "bond_dissociation_enthalpy_kcal_per_mol": 95.7}
{"bond": "C-H", "radicals_formed": "CO[C]1CCC=C1N(C)C + [H] (hydrogen atom)", "bond_dissociation_enthalpy_kcal_per_mol": 86.7}
{"bond": "C-H", "radicals_formed": "COC1[CH]CC=C1N(C)C + [H] (hydrogen atom)", "bond_dissociation_enthalpy_kcal_per_mol": 96.9}
{"bond": "C-H", "radicals_formed": "COC1C[CH]C=C1N(C)C + [H] (hydrogen atom)", "bond_dissociation_enthalpy_kcal_per_mol": 83.3}
{"bond": "C-H", "radicals_formed": "COC1CC[C]=C1N(C)C + [H] (hydrogen atom)", "bond_dissociation_enthalpy_kcal_per_mol": 113.8}
{"bond": "C-H", "radicals_formed": "[CH2]N(C)C1=CCCC1OC + [H] (hydrogen atom)", "bond_dissociation_enthalpy_kcal_per_mol": 91.3}

COCC1=CCCC1:

{"bond": "C-O", "radicals_formed": "[CH3] (methyl radical) + [O]CC1=CCCC1", "bond_dissociation_enthalpy_kcal_per_mol": 84.1}
{"bond": "C-O", "radicals_formed": "C[O] (methoxy radical) + [CH2]C1=CCCC1", "bond_dissociation_enthalpy_kcal_per_mol": 70.7}
{"bond": "C-C", "radicals_formed": "[CH2]OC + [C]1=CCCC1", "bond_dissociation_enthalpy_kcal_per_mol": 101.5}
{"bond": "C-H", "radicals_formed": "[CH2]OCC1=CCCC1 + [H] (hydrogen atom)", "bond_dissociation_enthalpy_kcal_per_mol": 96.0}
{"bond": "C-H", "radicals_formed": "CO[CH]C1=CCCC1 + [H] (hydrogen atom)", "bond_dissociation_enthalpy_kcal_per_mol": 82.1}
{"bond": "C-H", "radicals_formed": "COCC1=[C]CCC1 + [H] (hydrogen atom)", "bond_dissociation_enthalpy_kcal_per_mol": 114.0}
{"bond": "C-H", "radicals_formed": "COCC1=C[CH]CC1 + [H] (hydrogen atom)", "bond_dissociation_enthalpy_kcal_per_mol": 84.2}
{"bond": "C-H", "radicals_formed": "COCC1=CC[CH]C1 + [H] (hydrogen atom)", "bond_dissociation_enthalpy_kcal_per_mol": 97.1}
{"bond": "C-H", "radicals_formed": "COCC1=CCC[CH]1 + [H] (hydrogen atom)", "bond_dissociation_enthalpy_kcal_per_mol": 85.8}

COCC1=CCCC1OC(C)=O:

{"bond": "C-O", "radicals_formed": "[CH3] (methyl radical) + CC(=O)OC1CCC=C1C[O]", "bond_dissociation_enthalpy_kcal_per_mol": 84.3}
{"bond": "C-O", "radicals_formed": "C[O] (methoxy radical) + [CH2]C1=CCCC1OC(C)=O", "bond_dissociation_enthalpy_kcal_per_mol": 71.3}
{"bond": "C-C", "radicals_formed": "[CH2]OC + CC(=O)OC1[C]=CCC1", "bond_dissociation_enthalpy_kcal_per_mol": 103.2}
{"bond": "C-O", "radicals_formed": "COCC1=CCC[CH]1 + CC([O])=O", "bond_dissociation_enthalpy_kcal_per_mol": 76.8}
{"bond": "C-O", "radicals_formed": "COCC1=CCCC1[O] + C[C]=O (acetyl radical)", "bond_dissociation_enthalpy_kcal_per_mol": 100.4}
{"bond": "C-C", "radicals_formed": "COCC1=CCCC1O[C]=O + [CH3] (methyl radical)", "bond_dissociation_enthalpy_kcal_per_mol": 93.3}
{"bond": "C-H", "radicals_formed": "[CH2]OCC1=CCCC1OC(C)=O + [H] (hydrogen atom)", "bond_dissociation_enthalpy_kcal_per_mol": 96.5}
{"bond": "C-H", "radicals_formed": "CO[CH]C1=CCCC1OC(C)=O + [H] (hydrogen atom)", "bond_dissociation_enthalpy_kcal_per_mol": 82.5}
{"bond": "C-H", "radicals_formed": "COCC1=[C]CCC1OC(C)=O + [H] (hydrogen atom)", "bond_dissociation_enthalpy_kcal_per_mol": 113.7}
{"bond": "C-H", "radicals_formed": "COCC1=C[CH]CC1OC(C)=O + [H] (hydrogen atom)", "bond_dissociation_enthalpy_kcal_per_mol": 84.8}
{"bond": "C-H", "radicals_formed": "COCC1=CC[CH]C1OC(C)=O + [H] (hydrogen atom)", "bond_dissociation_enthalpy_kcal_per_mol": 97.9}
{"bond": "C-H", "radicals_formed": "COCC1=CCC[C]1OC(C)=O + [H] (hydrogen atom)", "bond_dissociation_enthalpy_kcal_per_mol": 87.5}
{"bond": "C-H", "radicals_formed": "[CH2]C(=O)OC1CCC=C1COC + [H] (hydrogen atom)", "bond_dissociation_enthalpy_kcal_per_mol": 99.0}